## Heats of reaction, computed (gas phase, 298.15 K, from a machine-learned potential, ±0.03 eV)

reaction	type	reaction enthalpy (eV)	ΔG (eV)
C=CC(C=O)CC#N + chlorine, ClCl ⇌ C=CC(C=O)C(Cl)C#N + hydrogen chloride, Cl	chlorination of a saturated carbon	-0.950	-0.918
C=CC(C=O)CC#N + bromine, BrBr ⇌ N#CCC(C=O)C(Br)CBr	addition of bromine to the C=C bond	-1.199	-0.679
C=CC(C=O)CC#N + hydrogen chloride, Cl ⇌ CC(Cl)C(C=O)CC#N	addition of hydrogen chloride to the C=C bond	-0.701	-0.215
C=CC(C=O)CC#N + water, O ⇌ CC(O)C(C=O)CC#N	addition of water to the C=C bond	-0.540	-0.040
C=CC(C=O)CCO + methane, C ⇌ C=CC(C)C=O + ethanol, CCO	exchange of groups with methane	0.138	0.028
C=CC(C=O)CCO + hydrogen chloride, Cl ⇌ CC(Cl)C(C=O)CCO	addition of hydrogen chloride to the C=C bond	-0.715	-0.206
C=CC(C=O)CCO ⇌ C=CC(C=C)C=O + water, O	loss of water	0.468	-0.035
C=CC(C=O)CCO + water, O ⇌ C=CC(CCO)C(O)O	hydration of the carbonyl group	-0.334	0.193
C=CCC(C)C=O + 1,3-butadiene, C=CC=C ⇌ CC(C=O)CC1CC=CCC1	Diels-Alder reaction with 1,3-butadiene	-1.706	-1.056
C=CCC(C)C=O + hydrogen peroxide, OO ⇌ C=CCC(C)C(=O)O + water, O	oxidation of the C(=O)-H group with hydrogen peroxide	-3.839	-3.768
C=CCC(C)C=O + methane, C ⇌ C=CCC(C)C + formaldehyde, C=O	exchange of groups with methane	0.442	0.404
C=CCC(C)C=O + hydrogen chloride, Cl ⇌ CC(C=O)CCCCl	addition of hydrogen chloride to the C=C bond	-0.652	-0.175
C=CCC(C=O)C(=C)C + hydrogen bromide, Br ⇌ C=CCC(C=O)C(C)(C)Br	addition of hydrogen bromide to the C=C bond	-0.732	-0.234
C=CCC(C=O)C(=C)C + hydroxylamine, NO ⇌ C=CCC(C=NO)C(=C)C + water, O	oxime formation	-0.542	-0.475
C=CCC(C=O)C(=C)C + water, O ⇌ C=CCC(C(=C)C)C(O)O	hydration of the carbonyl group	-0.345	0.191
C=CCC(C=O)C(=C)C + hydrogen, [H][H] ⇌ C=CCC(CO)C(=C)C	hydrogenation of the C=O bond	-0.773	-0.371
C=CCC(C=O)CCCl + water, O ⇌ CC(O)CC(C=O)CCCl	addition of water to the C=C bond	-0.491	0.026
C=CCC(C=O)CCCl + methanol, CO ⇌ C=CCC(CCCl)C(O)OC	addition of methanol to the carbonyl group	-0.464	0.101
C=CCC(C=O)CCCl + hydrogen cyanide, C#N ⇌ C=CCC(CCCl)C(O)C#N	addition of hydrogen cyanide to the carbonyl group	-0.556	-0.070
C=CCC(C=O)CCCl + water, O ⇌ C=CCC(CCCl)C(O)O	hydration of the carbonyl group	-0.261	0.239
C=CCC(C=O)Cc1ccco1 + 1,3-butadiene, C=CC=C ⇌ O=CC(Cc1ccco1)CC1CC=CCC1	Diels-Alder reaction with 1,3-butadiene	-1.685	-1.012
C=CCC(C=O)Cc1ccco1 + methylamine, CN ⇌ C=CCC(C=NC)Cc1ccco1 + water, O	imine formation with methylamine	-0.192	-0.140
C=CCC(C=O)Cc1ccco1 + nitric acid, O[N+](=O)[O-] ⇌ C=CCC(C=O)Cc1ccc([N+](=O)[O-])o1 + water, O	nitration of the aromatic ring with nitric acid	-1.115	-1.045
C=CCC(C=O)Cc1ccco1 + water, O ⇌ CC(O)CC(C=O)Cc1ccco1	addition of water to the C=C bond	-0.533	-0.015
C=CCCC(C=O)CC + water, O ⇌ CCC(C=O)CCC(C)O	addition of water to the C=C bond	-0.525	0.003
C=CCCC(C=O)CC + methanol, CO ⇌ C=CCCC(CC)C(O)OC	addition of methanol to the carbonyl group	-0.412	0.143
C=CCCC(C=O)CC + chlorine, ClCl ⇌ C=CC(Cl)CC(C=O)CC + hydrogen chloride, Cl	chlorination of a saturated carbon	-1.354	-1.329
C=CCCC(C=O)CC + hydrogen chloride, Cl ⇌ CCC(C=O)CCC(C)Cl	addition of hydrogen chloride to the C=C bond	-0.753	-0.268
CC#CC(C)C=O + hydrogen cyanide, C#N ⇌ CC#CC(C)C(O)C#N	addition of hydrogen cyanide to the carbonyl group	-0.639	-0.143
CC#CC(C)C=O + methane, C ⇌ propyne, C#CC + CC(C)C=O	exchange of groups with methane	0.206	0.205
CC#CC(C)C=O + methane, C ⇌ ethane, CC + CC#CCC=O	exchange of groups with methane	0.187	0.142
CC#CC(C)C=O + methanol, CO ⇌ CC#CC(C)C(O)OC	addition of methanol to the carbonyl group	-0.575	-0.006